Reaction enthalpies from bond strengths, calculated (gas phase, 298.15 K, bond dissociation enthalpies in kcal/mol, ±0.6 kcal/mol)

CC(C)(C)C(N)C(=O)OCC(N)=O + methane, C → neopentane, CC(C)(C)C + NCC(=O)OCC(N)=O: ΔH 3.7 kcal/mol
  broken: C-C in CC(C)(C)C(N)C(=O)OCC(N)=O 66.7, C-H in methane, C 104.7
  formed: C-C in neopentane, CC(C)(C)C 87.6, C-H in NCC(=O)OCC(N)=O 80.1

O=C(NCF)c1cccc([N+](=O)[O-])c1 + hydrogen peroxide, OO → O=C(O)NCF + O=[N+]([O-])c1cccc(O)c1: ΔH -71.2 kcal/mol
  broken: C-C in O=C(NCF)c1cccc([N+](=O)[O-])c1 101.2, O-O in hydrogen peroxide, OO 50.1
  formed: C-O in O=C(O)NCF 110.4, C-O in O=[N+]([O-])c1cccc(O)c1 112.1